Conformers (calculated, gas phase, atoms numbered as in the SMILES, hydrogens last, ±0.4 kJ/mol)

O=[N+]([O-])[C@@H]1C=CCC[C@H]1[N+](=O)[O-]

| conformer | shape | energy above the lowest (kJ/mol) |
| --- | --- | --- |
| 1 | O1-N2-C4-C5 115°; C8-C9-N10-O11 103° | 0.00 |
| 2 | O1-N2-C4-C5 114°; C8-C9-N10-O11 -63° | 4.49 |

CN(C)[C@@H]1C[N@@]1Cc1n[nH]nc1CC(=O)[C@H]1CN[C@@H]2CCCC[C@@H]12

| conformer | shape | energy above the lowest (kJ/mol) |
| --- | --- | --- |
| 1 | C1-N2-C4-C5 150°; C5-N6-C7-C8 -83°; N6-C7-C8-N9 139°; N11-C12-C13-C14 -91°; C12-C13-C14-O15 0°; N18 on C19 equatorial; C16 on C24 equatorial | 0.00 |
| 2 | C1-N2-C4-C5 -92°; C5-N6-C7-C8 -96°; N6-C7-C8-N9 125°; N11-C12-C13-C14 108°; C12-C13-C14-O15 102°; N18 on C19 equatorial; C16 on C24 equatorial | 3.15 |
| 3 | C1-N2-C4-C5 -91°; C5-N6-C7-C8 21°; N6-C7-C8-N9 97°; N11-C12-C13-C14 122°; C12-C13-C14-O15 -7°; N18 on C19 equatorial; C16 on C24 equatorial | 9.20 |
| 4 | C1-N2-C4-C5 152°; C5-N6-C7-C8 157°; N6-C7-C8-N9 -134°; N11-C12-C13-C14 -106°; C12-C13-C14-O15 84°; N18 on C19 equatorial; C16 on C24 equatorial | 9.90 |
| 5 | C1-N2-C4-C5 -89°; C5-N6-C7-C8 153°; N6-C7-C8-N9 -117°; N11-C12-C13-C14 -99°; C12-C13-C14-O15 -64°; N18 on C19 equatorial; C16 on C24 equatorial | 11.43 |

CN(C)[C@@H]1C[N@@]1Cc1n[nH]nc1CC(=O)[C@H]1CN[C@@H]2CCCC[C@H]12

| conformer | shape | energy above the lowest (kJ/mol) |
| --- | --- | --- |
| 1 | C1-N2-C4-C5 -83°; C5-N6-C7-C8 -77°; N6-C7-C8-N9 145°; N11-C12-C13-C14 129°; C12-C13-C14-O15 -19°; N18 on C19 equatorial; C16 on C24 axial | 0.00 |
| 2 | C1-N2-C4-C5 37°; C5-N6-C7-C8 178°; N6-C7-C8-N9 137°; N11-C12-C13-C14 109°; C12-C13-C14-O15 20°; N18 on C19 equatorial; C16 on C24 axial | 0.09 |
| 3 | C1-N2-C4-C5 -92°; C5-N6-C7-C8 -98°; N6-C7-C8-N9 126°; N11-C12-C13-C14 105°; C12-C13-C14-O15 98°; N18 on C19 axial; C16 on C24 equatorial | 0.46 |
| 4 | C1-N2-C4-C5 -92°; C5-N6-C7-C8 -92°; N6-C7-C8-N9 156°; N11-C12-C13-C14 92°; C12-C13-C14-O15 -141°; N18 on C19 axial; C16 on C24 equatorial | 0.98 |
| 5 | C1-N2-C4-C5 29°; C5-N6-C7-C8 177°; N6-C7-C8-N9 139°; N11-C12-C13-C14 108°; C12-C13-C14-O15 30° | 9.66 |

CN(C)[C@@H]1C[N@]1Cc1n[nH]nc1CC(=O)[C@@H]1CN[C@@H]2CCCC[C@@H]21

| conformer | shape | energy above the lowest (kJ/mol) |
| --- | --- | --- |
| 1 | C1-N2-C4-C5 -80°; C5-N6-C7-C8 91°; N6-C7-C8-N9 -124°; N11-C12-C13-C14 -119°; C12-C13-C14-O15 -1°; N18 on C19 axial; C16 on C24 equatorial | 0.00 |
| 2 | C1-N2-C4-C5 158°; C5-N6-C7-C8 93°; N6-C7-C8-N9 -136°; N11-C12-C13-C14 -124°; C12-C13-C14-O15 2° | 13.08 |
| 3 | C1-N2-C4-C5 159°; C5-N6-C7-C8 -170°; N6-C7-C8-N9 135°; N11-C12-C13-C14 112°; C12-C13-C14-O15 15° | 23.54 |
| 4 | C1-N2-C4-C5 161°; C5-N6-C7-C8 -164°; N6-C7-C8-N9 145°; N11-C12-C13-C14 -103°; C12-C13-C14-O15 22° | 26.29 |

FC(F)(F)O[C@@H]1CCCO[C@@H]2CC[C@@H](Cl)[C@H]21

| conformer | shape | energy above the lowest (kJ/mol) |
| --- | --- | --- |
| 1 | F1-C2-O5-C6 56°; C2-O5-C6-C7 -102° | 0.00 |
| 2 | F1-C2-O5-C6 -42°; C2-O5-C6-C7 -72° | 8.10 |
| 3 | F1-C2-O5-C6 166°; C2-O5-C6-C7 44° | 12.30 |
| 4 | F1-C2-O5-C6 75°; C2-O5-C6-C7 74° | 12.42 |

FC(F)(F)O[C@@H]1CCCO[C@@H]2CC[C@H](Cl)[C@H]21

| conformer | shape | energy above the lowest (kJ/mol) |
| --- | --- | --- |
| 1 | F1-C2-O5-C6 -64°; C2-O5-C6-C7 -99° | 0.00 |
| 2 | F1-C2-O5-C6 -64°; C2-O5-C6-C7 -105° | 3.19 |
| 3 | F1-C2-O5-C6 -162°; C2-O5-C6-C7 -69° | 9.65 |
| 4 | F1-C2-O5-C6 174°; C2-O5-C6-C7 -142° | 10.89 |
| 5 | F1-C2-O5-C6 58°; C2-O5-C6-C7 -110° | 15.83 |